**Isomers of C10H11NO3, computed (gas phase, 298.15 K, ±0.03 eV)**

isomer: relative enthalpy (eV)
- O=CCNC(=O)OCc1ccccc1: 0.000
- O=CCOC(=O)NCc1ccccc1: 0.056